Conformers, computed (gas phase, atoms numbered as in the SMILES, hydrogens last, machine-learned potential, ±0.4 kJ/mol):

C=Cc1cc(P(C)C)cc2c(Oc3ccnnc3)cccc12:

conformer: shape | ΔE (kJ/mol)
- 1: C1-C2-C3-C4 40°; C4-C5-P6-C7 -169°; C10-C11-O12-C13 -77°; C11-O12-C13-C14 -8° | 0.00
- 2: C1-C2-C3-C4 -39°; C4-C5-P6-C7 -54°; C10-C11-O12-C13 -82°; C11-O12-C13-C14 -2° | 2.96
- 3: C1-C2-C3-C4 -40°; C4-C5-P6-C7 -50°; C10-C11-O12-C13 -82°; C11-O12-C13-C14 176° | 4.84
- 4: C1-C2-C3-C4 -40°; C4-C5-P6-C7 -48°; C10-C11-O12-C13 78°; C11-O12-C13-C14 -172° | 4.94

C=Cc1cc(S(=O)(=O)[C@H]2NC[C@H]3CC[C@H]32)cc2cc[nH]c12:

- 1: C1-C2-C3-C4 153°; C4-C5-S6-O7 -21°; C5-S6-C9-N10 78° | 0.00
- 2: C1-C2-C3-C4 31°; C4-C5-S6-O7 167°; C5-S6-C9-N10 76° | 0.64
- 3: C1-C2-C3-C4 27°; C4-C5-S6-O7 -153°; C5-S6-C9-N10 77° | 1.46
- 4: C1-C2-C3-C4 -29°; C4-C5-S6-O7 -21°; C5-S6-C9-N10 75° | 1.96
- 5: C1-C2-C3-C4 -30°; C4-C5-S6-O7 -166°; C5-S6-C9-N10 57° | 7.95

C=Cc1cc(S(=O)(=O)[C@H]2NC[C@@H]3CC[C@@H]32)cc2cc[nH]c12:

- 1: C1-C2-C3-C4 -153°; C4-C5-S6-O7 -20°; C5-S6-C9-N10 170° | 0.00
- 2: C1-C2-C3-C4 153°; C4-C5-S6-O7 -21°; C5-S6-C9-N10 167° | 0.46
- 3: C1-C2-C3-C4 -30°; C4-C5-S6-O7 166°; C5-S6-C9-N10 167° | 1.38
- 4: C1-C2-C3-C4 28°; C4-C5-S6-O7 -31°; C5-S6-C9-N10 54° | 2.24
- 5: C1-C2-C3-C4 -29°; C4-C5-S6-O7 164°; C5-S6-C9-N10 -66° | 4.80

C=Cc1cc(S(=O)(=O)NC(=O)OCN)nnc1S:

- 1: C1-C2-C3-C4 -27°; C4-C5-S6-O7 -103°; C5-S6-N9-C10 -49°; S6-N9-C10-O11 166°; N9-C10-O12-C13 174° | 0.00
- 2: C1-C2-C3-C4 -27°; C4-C5-S6-O7 -116°; C5-S6-N9-C10 -56°; S6-N9-C10-O11 173°; N9-C10-O12-C13 -177° | 0.97
- 3: C1-C2-C3-C4 -28°; C4-C5-S6-O7 15°; C5-S6-N9-C10 -51°; S6-N9-C10-O11 -10°; N9-C10-O12-C13 -179° | 4.04
- 4: C1-C2-C3-C4 30°; C4-C5-S6-O7 -122°; C5-S6-N9-C10 -51°; S6-N9-C10-O11 -9°; N9-C10-O12-C13 -179° | 4.26
- 5: C1-C2-C3-C4 -26°; C4-C5-S6-O7 19°; C5-S6-N9-C10 -54°; S6-N9-C10-O11 173°; N9-C10-O12-C13 -179° | 7.92